# Vibrations of C/N=C\C=C/N, C4H8N2, calculated (isolated molecules, harmonic)

Vibrational wavenumbers, cm⁻¹: 47, 116, 193, 256, 278, 413, 475, 568, 578, 669, 772, 915, 972, 982, 1057, 1108, 1112, 1158, 1223, 1321, 1395, 1429, 1469, 1499, 1518, 1646, 1668, 1701, 3009, 3073, 3088, 3130, 3185, 3224, 3604, 3716
Zero-point energy: 75.1 kcal/mol
Entropy at 298.15 K (vibrations below 60 cm^-1 counted as 60): 346.8 J/(mol K)
Rotational constants (GHz): 12.476, 1.727, 1.533